## Calculated conformers (isolated molecules, atoms numbered as in the SMILES, hydrogens last, ±0.1 kcal/mol)

### CP(C)CN(C=O)Cc1ccccc1

conformer: shape, ΔE (kcal/mol)
- 1: C1-P2-C4-N5 75°; P2-C4-N5-C6 -115°; C4-N5-C6-O7 -176°; C4-N5-C8-C9 70°; N5-C8-C9-C10 -112°, 0.00
- 2: C1-P2-C4-N5 165°; P2-C4-N5-C6 -110°; C4-N5-C6-O7 178°; C4-N5-C8-C9 -85°; N5-C8-C9-C10 120°, 1.03
- 3: C1-P2-C4-N5 -57°; P2-C4-N5-C6 95°; C4-N5-C6-O7 174°; C4-N5-C8-C9 -73°; N5-C8-C9-C10 -69°, 1.12

### CP(C)CN(C=O)Cc1cccs1

- 1: C1-P2-C4-N5 -180°; P2-C4-N5-C6 -104°; C4-N5-C6-O7 1°; C4-N5-C8-C9 70°; N5-C8-C9-C10 31°, 0.00
- 2: C1-P2-C4-N5 -80°; P2-C4-N5-C6 106°; C4-N5-C6-O7 -2°; C4-N5-C8-C9 -65°; N5-C8-C9-C10 -54°, 0.08
- 3: C1-P2-C4-N5 178°; P2-C4-N5-C6 -115°; C4-N5-C6-O7 -174°; C4-N5-C8-C9 80°; N5-C8-C9-C10 78°, 0.14
- 4: C1-P2-C4-N5 63°; P2-C4-N5-C6 -119°; C4-N5-C6-O7 178°; C4-N5-C8-C9 -95°; N5-C8-C9-C10 111°, 0.31
- 5: C1-P2-C4-N5 46°; P2-C4-N5-C6 98°; C4-N5-C6-O7 172°; C4-N5-C8-C9 -78°; N5-C8-C9-C10 -78°, 1.08

### CS(=O)(=O)CN(C=O)CBr

- 1: C1-S2-C5-N6 69°; S2-C5-N6-C7 -103°; C5-N6-C7-O8 8°; C5-N6-C9-Br10 73°, 0.00
- 2: C1-S2-C5-N6 63°; S2-C5-N6-C7 -112°; C5-N6-C7-O8 -174°; C5-N6-C9-Br10 73°, 2.71
- 3: C1-S2-C5-N6 178°; S2-C5-N6-C7 -113°; C5-N6-C7-O8 5°; C5-N6-C9-Br10 72°, 3.12
- 4: C1-S2-C5-N6 55°; S2-C5-N6-C7 -105°; C5-N6-C7-O8 3°; C5-N6-C9-Br10 -108°, 3.54
- 5: C1-S2-C5-N6 -60°; S2-C5-N6-C7 -86°; C5-N6-C7-O8 -174°; C5-N6-C9-Br10 71°, 4.27

### CS(=O)(=O)CN(C=O)C[C@H]1CO1

- 1: C1-S2-C5-N6 70°; S2-C5-N6-C7 -96°; C5-N6-C7-O8 2°; C5-N6-C9-C10 74°; N6-C9-C10-C11 -143°, 0.00
- 2: C1-S2-C5-N6 65°; S2-C5-N6-C7 -100°; C5-N6-C7-O8 4°; C5-N6-C9-C10 90°; N6-C9-C10-C11 -15°, 0.21
- 3: C1-S2-C5-N6 57°; S2-C5-N6-C7 -99°; C5-N6-C7-O8 5°; C5-N6-C9-C10 -103°; N6-C9-C10-C11 -138°, 0.29
- 4: C1-S2-C5-N6 -65°; S2-C5-N6-C7 99°; C5-N6-C7-O8 -2°; C5-N6-C9-C10 -56°; N6-C9-C10-C11 100°, 0.66
- 5: C1-S2-C5-N6 -67°; S2-C5-N6-C7 100°; C5-N6-C7-O8 -5°; C5-N6-C9-C10 -81°; N6-C9-C10-C11 -143°, 0.70

### CS(=O)(=O)CN(C=O)CCCO

- 1: C1-S2-C5-N6 -95°; S2-C5-N6-C7 78°; C5-N6-C7-O8 -1°; C5-N6-C9-C10 74°; N6-C9-C10-C11 79°; hydrogen bond O12-H···O4 1.95 Å, 0.00
- 2: C1-S2-C5-N6 -60°; S2-C5-N6-C7 91°; C5-N6-C7-O8 -8°; C5-N6-C9-C10 81°; N6-C9-C10-C11 -108°; hydrogen bond O12-H···O4 1.95 Å, 0.94
- 3: C1-S2-C5-N6 67°; S2-C5-N6-C7 -97°; C5-N6-C7-O8 3°; C5-N6-C9-C10 76°; N6-C9-C10-C11 61°, 1.27
- 4: C1-S2-C5-N6 -67°; S2-C5-N6-C7 97°; C5-N6-C7-O8 -3°; C5-N6-C9-C10 -74°; N6-C9-C10-C11 180°, 1.65

### CS(=O)(=O)CN(C=O)CCN

- 1: C1-S2-C5-N6 -67°; S2-C5-N6-C7 97°; C5-N6-C7-O8 -3°; C5-N6-C9-C10 -74°; N6-C9-C10-N11 -60°, 0.00
- 2: C1-S2-C5-N6 60°; S2-C5-N6-C7 -98°; C5-N6-C7-O8 2°; C5-N6-C9-C10 -132°; N6-C9-C10-N11 49°; hydrogen bond N11-H···O3 2.24 Å, 0.23
- 3: C1-S2-C5-N6 -51°; S2-C5-N6-C7 92°; C5-N6-C7-O8 -4°; C5-N6-C9-C10 88°; N6-C9-C10-N11 56°, 0.34
- 4: C1-S2-C5-N6 -71°; S2-C5-N6-C7 89°; C5-N6-C7-O8 -7°; C5-N6-C9-C10 69°; N6-C9-C10-N11 -74°; hydrogen bond N11-H···O3 2.12 Å, 0.42
- 5: C1-S2-C5-N6 -66°; S2-C5-N6-C7 97°; C5-N6-C7-O8 -3°; C5-N6-C9-C10 -78°; N6-C9-C10-N11 178°, 1.27